**Calculated acidities (isolated molecules, 298.15 K, machine-learned potential, ±1.8 kJ/mol)**

**O=CCC(O)CC(=O)O**

ion formed,atom,deprotonation enthalpy (kJ/mol)
O=CCC(O)CC(=O)[O-],O,1380.0
O=C[CH-]C(O)CC(=O)O,C,1416.5
O=CCC(O)[CH-]C(=O)O,C,1480.3
O=CCC([O-])CC(=O)O,O,1491.7

**O=CCC(O)CO**

ion formed,atom,deprotonation enthalpy (kJ/mol)
O=C[CH-]C(O)CO,C,1454.1
O=CCC([O-])CO,O,1492.0
O=CCC(O)C[O-],O,1496.1

**O=CCC(O)S**

ion formed,atom,deprotonation enthalpy (kJ/mol)
O=CCC(O)[S-],S,1411.2
O=C[CH-]C(O)S,C,1442.5

**O=CCC(O)[N+](=O)[O-]**

ion formed,atom,deprotonation enthalpy (kJ/mol)
O=C[CH-]C(O)[N+](=O)[O-],C,1400.8
O=CC[C-](O)[N+](=O)[O-],C,1426.4

**COC(=O)C(O)Cl**

ion formed,atom,deprotonation enthalpy (kJ/mol)
COC(=O)[C-](O)Cl,C,1539.5